Reaction energies (calculated, isolated molecules, 298.15 K, ±3 kJ/mol):

reaction,type,heat of reaction (kJ/mol),ΔG (kJ/mol)
ClCC1C=CCC=C1 + ClCl → ClCC1C=CC(Cl)C=C1 + Cl,chlorination of a saturated carbon,-124,-121
Clc1ccc(C2C=CC(c3ccco3)C=C2)cc1 + Br → Clc1ccc(C2C=CC(c3ccco3)C(Br)C2)cc1,addition of hydrogen bromide to the C=C bond,-71,-23
Clc1ccc(C2C=CCC=C2)cc1 + ClCl → Clc1ccc(C2C=CCC=C2)c(Cl)c1 + Cl,chlorination of the aromatic ring,-119,-116
FC(F)(F)C1C=CC(Br)C=C1 + Cl → FC(F)(F)C1C=CC(Br)C(Cl)C1,addition of hydrogen chloride to the C=C bond,-60,-12